**Conformers, calculated (gas phase, atoms numbered as in the SMILES, hydrogens last, from a machine-learned potential, ±0.004 eV)**

F[C@H]1CCC[C@H](C2CC2)N1

{"conformer": "1", "shape": "C5-C6-C7-C8 87°; F1 on C2 axial; C7 on C6 equatorial", "relative_energy_ev": 0.000}
{"conformer": "2", "shape": "C5-C6-C7-C8 -152°; F1 on C2 axial; C7 on C6 equatorial", "relative_energy_ev": 0.082}
{"conformer": "3", "shape": "C5-C6-C7-C8 -46°; F1 on C2 axial; C7 on C6 equatorial", "relative_energy_ev": 0.118}
{"conformer": "4", "shape": "C5-C6-C7-C8 86°", "relative_energy_ev": 0.238}

F[C@H]1CCC[C@@H](Cc2ccccc2)N1

{"conformer": "1", "shape": "C5-C6-C7-C8 -177°; C6-C7-C8-C9 79°; F1 on C2 equatorial; C7 on C6 equatorial", "relative_energy_ev": 0.000}
{"conformer": "2", "shape": "C5-C6-C7-C8 -66°; C6-C7-C8-C9 -75°; F1 on C2 equatorial; C7 on C6 equatorial", "relative_energy_ev": 0.044}
{"conformer": "3", "shape": "C5-C6-C7-C8 65°; C6-C7-C8-C9 -93°; F1 on C2 equatorial; C7 on C6 equatorial", "relative_energy_ev": 0.071}
{"conformer": "4", "shape": "C5-C6-C7-C8 -163°; C6-C7-C8-C9 -80°; F1 on C2 equatorial; C7 on C6 equatorial", "relative_energy_ev": 0.134}

F[C@H]1CCC[C@H](F)N1

{"conformer": "1", "shape": "F1 on C2 axial; F7 on C6 equatorial", "relative_energy_ev": 0.000}
{"conformer": "2", "shape": "differs in other angles", "relative_energy_ev": 0.102}
{"conformer": "3", "shape": "F1 on C2 axial; F7 on C6 equatorial", "relative_energy_ev": 0.251}